Heats of reaction, calculated (gas phase, 298.15 K, from a machine-learned potential, ±0.6 kcal/mol)

reaction	ΔH (kcal/mol)	Gibbs energy of reaction (kcal/mol)
Cc1ccccc1CO + nitric acid, O[N+](=O)[O-] ⇌ Cc1c(CO)cccc1[N+](=O)[O-] + water, O	-27.4	-25.8
Cc1ccccc1Cl + chlorine, ClCl ⇌ ClCc1ccccc1Cl + hydrogen chloride, Cl	-26.0	-25.5
Cc1ccccc1F + chlorine, ClCl ⇌ Cc1cccc(Cl)c1F + hydrogen chloride, Cl	-26.9	-26.4
Cc1ccccc1N + chlorine, ClCl ⇌ Cc1ccc(Cl)cc1N + hydrogen chloride, Cl	-29.8	-29.4
Cc1ccccc1S + chlorine, ClCl ⇌ Cc1c(S)cccc1Cl + hydrogen chloride, Cl	-28.7	-28.2
Fc1ccccc1Cl + chlorine, ClCl ⇌ Fc1ccc(Cl)cc1Cl + hydrogen chloride, Cl	-27.9	-27.4
Fc1ccccc1S + chlorine, ClCl ⇌ Fc1cccc(Cl)c1S + hydrogen chloride, Cl	-28.5	-27.6
N#Cc1ccccc1F + methane, C ⇌ hydrogen cyanide, C#N + Cc1ccccc1F	6.0	5.2